Electron affinities of radicals (computed, gas phase, 298.15 K, ±0.6 kcal/mol)

radical	anion	electron affinity (kcal/mol)
[NH]CC1CCN(C(F)(F)F)C(=O)C1	[NH-]CC1CCN(C(F)(F)F)C(=O)C1	32.2
N[C](Cc1ccccc1)C(=O)NC[N+](=O)[O-]	N[C-](Cc1ccccc1)C(=O)NC[N+](=O)[O-]	39.9
[NH]c1nnc(N)o1	[NH-]c1nnc(N)o1	45.3
CO[CH]C(=O)OC(C)=O	CO[CH-]C(=O)OC(C)=O	47.0
[O]C1CCCSCCC1	[O-]C1CCCSCCC1	48.1
NCC1[CH]C(=O)N(C(F)(F)F)CC1	NCC1[CH-]C(=O)N(C(F)(F)F)CC1	49.5
[CH2]C(=O)c1cccc(C(=O)NCOC)c1	[CH2-]C(=O)c1cccc(C(=O)NCOC)c1	55.5
[CH2]C(=O)OC(=O)COC	[CH2-]C(=O)OC(=O)COC	60.7
[CH2]S(=O)(=O)C=C=Cc1ccc(Cl)cc1	[CH2-]S(=O)(=O)C=C=Cc1ccc(Cl)cc1	61.5
COC[N]C(=O)c1cccc(C(C)=O)c1	COC[N-]C(=O)c1cccc(C(C)=O)c1	77.4
NC(Cc1ccccc1)C(=O)[N]C[N+](=O)[O-]	NC(Cc1ccccc1)C(=O)[N-]C[N+](=O)[O-]	87.0